Effects of one substituent, calculated (gas phase, 298.15 K, machine-learned potential, ±0.5 kcal/mol)

Bond dissociation enthalpy

substituent	molecule	product	bond dissociation enthalpy (kcal/mol)
mercapto	O=C(NC(S)[N+](=O)[O-])c1ccccc1	O=[C]c1ccccc1 + [NH]C(S)[N+](=O)[O-]	94.4
methylthio	CSC(NC(=O)c1ccccc1)[N+](=O)[O-]	CSC([NH])[N+](=O)[O-] + O=[C]c1ccccc1	94.5
bromo	O=C(NC(Br)[N+](=O)[O-])c1ccccc1	O=[C]c1ccccc1 + [NH]C(Br)[N+](=O)[O-]	94.6
H	O=C(NC[N+](=O)[O-])c1ccccc1	O=[C]c1ccccc1 + [NH]C[N+](=O)[O-]	95.5
tert-butyl	CC(C)(C)C(NC(=O)c1ccccc1)[N+](=O)[O-]	CC(C)(C)C([NH])[N+](=O)[O-] + O=[C]c1ccccc1	95.7
ethyl	CCC(NC(=O)c1ccccc1)[N+](=O)[O-]	CCC([NH])[N+](=O)[O-] + O=[C]c1ccccc1	95.7
amino	NC(NC(=O)c1ccccc1)[N+](=O)[O-]	[NH]C(N)[N+](=O)[O-] + O=[C]c1ccccc1	95.9
methyl	CC(NC(=O)c1ccccc1)[N+](=O)[O-]	CC([NH])[N+](=O)[O-] + O=[C]c1ccccc1	96.0
acetoxy	CC(=O)OC(NC(=O)c1ccccc1)[N+](=O)[O-]	CC(=O)OC([NH])[N+](=O)[O-] + O=[C]c1ccccc1	96.4
chloro	O=C(NC(Cl)[N+](=O)[O-])c1ccccc1	O=[C]c1ccccc1 + [NH]C(Cl)[N+](=O)[O-]	96.5
cyclopropyl	O=C(NC(C1CC1)[N+](=O)[O-])c1ccccc1	O=[C]c1ccccc1 + [NH]C(C1CC1)[N+](=O)[O-]	96.5
isopropyl	CC(C)C(NC(=O)c1ccccc1)[N+](=O)[O-]	CC(C)C([NH])[N+](=O)[O-] + O=[C]c1ccccc1	96.6
methylsulfonyl	CS(=O)(=O)C(NC(=O)c1ccccc1)[N+](=O)[O-]	CS(=O)(=O)C([NH])[N+](=O)[O-] + O=[C]c1ccccc1	96.7
hydroxy	O=C(NC(O)[N+](=O)[O-])c1ccccc1	O=[C]c1ccccc1 + [NH]C(O)[N+](=O)[O-]	96.8
acetamido	CC(=O)NC(NC(=O)c1ccccc1)[N+](=O)[O-]	CC(=O)NC([NH])[N+](=O)[O-] + O=[C]c1ccccc1	96.9
dimethylamino	CN(C)C(NC(=O)c1ccccc1)[N+](=O)[O-]	CN(C)C([NH])[N+](=O)[O-] + O=[C]c1ccccc1	97.0
fluoro	O=C(NC(F)[N+](=O)[O-])c1ccccc1	O=[C]c1ccccc1 + [NH]C(F)[N+](=O)[O-]	97.0
vinyl	C=CC(NC(=O)c1ccccc1)[N+](=O)[O-]	C=CC([NH])[N+](=O)[O-] + O=[C]c1ccccc1	97.1
acetyl	CC(=O)C(NC(=O)c1ccccc1)[N+](=O)[O-]	CC(=O)C([NH])[N+](=O)[O-] + O=[C]c1ccccc1	97.2
hydroxymethyl	O=C(NC(CO)[N+](=O)[O-])c1ccccc1	O=[C]c1ccccc1 + [NH]C(CO)[N+](=O)[O-]	97.4
methoxy	COC(NC(=O)c1ccccc1)[N+](=O)[O-]	COC([NH])[N+](=O)[O-] + O=[C]c1ccccc1	97.5
methoxycarbonyl	COC(=O)C(NC(=O)c1ccccc1)[N+](=O)[O-]	COC(=O)C([NH])[N+](=O)[O-] + O=[C]c1ccccc1	97.7
ethynyl	C#CC(NC(=O)c1ccccc1)[N+](=O)[O-]	C#CC([NH])[N+](=O)[O-] + O=[C]c1ccccc1	98.0
trifluoromethyl	O=C(NC([N+](=O)[O-])C(F)(F)F)c1ccccc1	O=[C]c1ccccc1 + [NH]C([N+](=O)[O-])C(F)(F)F	98.1
aminomethyl	NCC(NC(=O)c1ccccc1)[N+](=O)[O-]	[NH]C(CN)[N+](=O)[O-] + O=[C]c1ccccc1	98.1
carboxy	O=C(NC(C(=O)O)[N+](=O)[O-])c1ccccc1	O=[C]c1ccccc1 + [NH]C(C(=O)O)[N+](=O)[O-]	98.1
nitro	O=C(NC([N+](=O)[O-])[N+](=O)[O-])c1ccccc1	O=[C]c1ccccc1 + [NH]C([N+](=O)[O-])[N+](=O)[O-]	98.4
cyano	N#CC(NC(=O)c1ccccc1)[N+](=O)[O-]	N#CC([NH])[N+](=O)[O-] + O=[C]c1ccccc1	98.4
formyl	O=CC(NC(=O)c1ccccc1)[N+](=O)[O-]	[NH]C(C=O)[N+](=O)[O-] + O=[C]c1ccccc1	99.0
carbamoyl	NC(=O)C(NC(=O)c1ccccc1)[N+](=O)[O-]	[NH]C(C(N)=O)[N+](=O)[O-] + O=[C]c1ccccc1	99.2

substituent	molecule	product	bond dissociation enthalpy (kcal/mol)
dimethylamino	CC(=O)c1ccc(N(C)C)[nH]1	CC(=O)C1=CC=C(N(C)C)[N]1 + [H]	79.7
amino	CC(=O)c1ccc(N)[nH]1	CC(=O)C1=CC=C(N)[N]1 + [H]	81.9
hydroxy	CC(=O)c1ccc(O)[nH]1	CC(=O)C1=CC=C(O)[N]1 + [H]	84.4
methoxy	COc1ccc(C(C)=O)[nH]1	COC1=CC=C(C(C)=O)[N]1 + [H]	84.7
acetamido	CC(=O)Nc1ccc(C(C)=O)[nH]1	CC(=O)NC1=CC=C(C(C)=O)[N]1 + [H]	88.0
methylthio	CSc1ccc(C(C)=O)[nH]1	CSC1=CC=C(C(C)=O)[N]1 + [H]	89.3
fluoro	CC(=O)c1ccc(F)[nH]1	CC(=O)C1=CC=C(F)[N]1 + [H]	89.6
mercapto	CC(=O)c1ccc(S)[nH]1	CC(=O)C1=CC=C(S)[N]1 + [H]	89.7
acetoxy	CC(=O)Oc1ccc(C(C)=O)[nH]1	CC(=O)OC1=CC=C(C(C)=O)[N]1 + [H]	91.4
cyclopropyl	CC(=O)c1ccc(C2CC2)[nH]1	CC(=O)C1=CC=C(C2CC2)[N]1 + [H]	91.5
phenyl	CC(=O)c1ccc(-c2ccccc2)[nH]1	CC(=O)C1=CC=C(c2ccccc2)[N]1 + [H]	91.5
vinyl	C=Cc1ccc(C(C)=O)[nH]1	C=CC1=CC=C(C(C)=O)[N]1 + [H]	92.3
chloro	CC(=O)c1ccc(Cl)[nH]1	CC(=O)C1=CC=C(Cl)[N]1 + [H]	92.8
bromo	CC(=O)c1ccc(Br)[nH]1	CC(=O)C1=CC=C(Br)[N]1 + [H]	93.5
hydroxymethyl	CC(=O)c1ccc(CO)[nH]1	CC(=O)C1=CC=C(CO)[N]1 + [H]	94.5
isopropyl	CC(=O)c1ccc(C(C)C)[nH]1	CC(=O)C1=CC=C(C(C)C)[N]1 + [H]	95.3
tert-butyl	CC(=O)c1ccc(C(C)(C)C)[nH]1	CC(=O)C1=CC=C(C(C)(C)C)[N]1 + [H]	95.4
ethyl	CCc1ccc(C(C)=O)[nH]1	CCC1=CC=C(C(C)=O)[N]1 + [H]	95.4
benzyl	CC(=O)c1ccc(Cc2ccccc2)[nH]1	CC(=O)C1=CC=C(Cc2ccccc2)[N]1 + [H]	95.5
ethynyl	C#Cc1ccc(C(C)=O)[nH]1	C#CC1=CC=C(C(C)=O)[N]1 + [H]	95.7
aminomethyl	CC(=O)c1ccc(CN)[nH]1	CC(=O)C1=CC=C(CN)[N]1 + [H]	96.7
carbamoyl	CC(=O)c1ccc(C(N)=O)[nH]1	CC(=O)C1=CC=C(C(N)=O)[N]1 + [H]	97.2
H	CC(=O)c1ccc[nH]1	CC(=O)C1=CC=C[N]1 + [H]	98.5
cyano	CC(=O)c1ccc(C#N)[nH]1	CC(=O)C1=CC=C(C#N)[N]1 + [H]	98.7
trifluoromethyl	CC(=O)c1ccc(C(F)(F)F)[nH]1	CC(=O)C1=CC=C(C(F)(F)F)[N]1 + [H]	99.5
methylsulfonyl	CC(=O)c1ccc(S(C)(=O)=O)[nH]1	CC(=O)C1=CC=C(S(C)(=O)=O)[N]1 + [H]	99.9
acetyl	CC(=O)c1ccc(C(C)=O)[nH]1	CC(=O)C1=CC=C(C(C)=O)[N]1 + [H]	100.0
formyl	CC(=O)c1ccc(C=O)[nH]1	CC(=O)C1=CC=C(C=O)[N]1 + [H]	100.5
nitro	CC(=O)c1ccc([N+](=O)[O-])[nH]1	CC(=O)C1=CC=C([N+](=O)[O-])[N]1 + [H]	101.2
methoxycarbonyl	COC(=O)c1ccc(C(C)=O)[nH]1	COC(=O)C1=CC=C(C(C)=O)[N]1 + [H]	102.2
carboxy	CC(=O)c1ccc(C(=O)O)[nH]1	CC(=O)C1=CC=C(C(=O)O)[N]1 + [H]	102.6

Proton affinity

substituent	molecule	product	proton affinity (kcal/mol)
nitro	CC(=O)Oc1nc([N+](=O)[O-])c[nH]1	CC(=O)Oc1[nH]cc([N+](=O)[O-])[nH+]1	212.8
cyano	CC(=O)Oc1nc(C#N)c[nH]1	CC(=O)Oc1[nH]cc(C#N)[nH+]1	213.7
trifluoromethyl	CC(=O)Oc1nc(C(F)(F)F)c[nH]1	CC(=O)Oc1[nH]cc(C(F)(F)F)[nH+]1	216.8
fluoro	CC(=O)Oc1nc(F)c[nH]1	CC(=O)Oc1[nH]cc(F)[nH+]1	217.4
methylsulfonyl	CC(=O)Oc1nc(S(C)(=O)=O)c[nH]1	CC(=O)Oc1[nH]cc(S(C)(=O)=O)[nH+]1	218.4
chloro	CC(=O)Oc1nc(Cl)c[nH]1	CC(=O)Oc1[nH]cc(Cl)[nH+]1	221.2
formyl	CC(=O)Oc1nc(C=O)c[nH]1	CC(=O)Oc1[nH]cc(C=O)[nH+]1	222.1
bromo	CC(=O)Oc1nc(Br)c[nH]1	CC(=O)Oc1[nH]cc(Br)[nH+]1	222.2
carboxy	CC(=O)Oc1nc(C(=O)O)c[nH]1	CC(=O)Oc1[nH]cc(C(=O)O)[nH+]1	223.0
carbamoyl	CC(=O)Oc1nc(C(N)=O)c[nH]1	CC(=O)Oc1[nH]cc(C(N)=O)[nH+]1	223.1
hydroxy	CC(=O)Oc1nc(O)c[nH]1	CC(=O)Oc1[nH]cc(O)[nH+]1	223.5
acetyl	CC(=O)Oc1nc(C(C)=O)c[nH]1	CC(=O)Oc1[nH]cc(C(C)=O)[nH+]1	225.3
mercapto	CC(=O)Oc1nc(S)c[nH]1	CC(=O)Oc1[nH]cc(S)[nH+]1	225.9
ethynyl	C#Cc1c[nH]c(OC(C)=O)n1	C#Cc1c[nH]c(OC(C)=O)[nH+]1	226.0
acetoxy	CC(=O)Oc1c[nH]c(OC(C)=O)n1	CC(=O)Oc1c[nH]c(OC(C)=O)[nH+]1	226.5
methoxycarbonyl	COC(=O)c1c[nH]c(OC(C)=O)n1	COC(=O)c1c[nH]c(OC(C)=O)[nH+]1	227.4
H	CC(=O)Oc1ncc[nH]1	CC(=O)Oc1[nH]cc[nH+]1	227.5
methylthio	CSc1c[nH]c(OC(C)=O)n1	CSc1c[nH]c(OC(C)=O)[nH+]1	227.8
methoxy	COc1c[nH]c(OC(C)=O)n1	COc1c[nH]c(OC(C)=O)[nH+]1	228.4
vinyl	C=Cc1c[nH]c(OC(C)=O)n1	C=Cc1c[nH]c(OC(C)=O)[nH+]1	228.6
amino	CC(=O)Oc1nc(N)c[nH]1	CC(=O)Oc1[nH]cc(N)[nH+]1	228.8
phenyl	CC(=O)Oc1nc(-c2ccccc2)c[nH]1	CC(=O)Oc1[nH]cc(-c2ccccc2)[nH+]1	229.5
acetamido	CC(=O)Nc1c[nH]c(OC(C)=O)n1	CC(=O)Nc1c[nH]c(OC(C)=O)[nH+]1	229.5
hydroxymethyl	CC(=O)Oc1nc(CO)c[nH]1	CC(=O)Oc1[nH]cc(CO)[nH+]1	230.1
methyl	CC(=O)Oc1nc(C)c[nH]1	CC(=O)Oc1[nH]cc(C)[nH+]1	230.6
cyclopropyl	CC(=O)Oc1nc(C2CC2)c[nH]1	CC(=O)Oc1[nH]cc(C2CC2)[nH+]1	230.6
dimethylamino	CC(=O)Oc1nc(N(C)C)c[nH]1	CC(=O)Oc1[nH]cc(N(C)C)[nH+]1	231.0
ethyl	CCc1c[nH]c(OC(C)=O)n1	CCc1c[nH]c(OC(C)=O)[nH+]1	231.2
isopropyl	CC(=O)Oc1nc(C(C)C)c[nH]1	CC(=O)Oc1[nH]cc(C(C)C)[nH+]1	231.8
tert-butyl	CC(=O)Oc1nc(C(C)(C)C)c[nH]1	CC(=O)Oc1[nH]cc(C(C)(C)C)[nH+]1	232.2
benzyl	CC(=O)Oc1nc(Cc2ccccc2)c[nH]1	CC(=O)Oc1[nH]cc(Cc2ccccc2)[nH+]1	232.9
aminomethyl	CC(=O)Oc1nc(CN)c[nH]1	CC(=O)Oc1[nH]cc(CN)[nH+]1	234.0